## Enthalpies of isomers of C7H13N (calculated, gas phase, 298.15 K, ±0.18 kcal/mol)

isomer	ΔH relative to the lowest isomer listed (kcal/mol)
CC[C@H]1C[C@@H]1/C=C\N	0.0
CC[C@H]1C[C@H]1/C=C/N	1.7
CC[C@H]1C[C@@H]1/C=C/N	1.4
CC[C@H]1C[C@H]1/C=C\N	0.6